## Calculated tautomeric equilibria (isolated molecules, 298.15 K, ±1.4 to 3 kJ/mol)

tautomer A	tautomer B	ΔH (A to B) (kJ/mol)	ΔG (A to B) (kJ/mol)
C=C(O)NC#Cc1cccc(NC)c1S(N)(=O)=O	CNc1cccc(C#CNC(C)=O)c1S(N)(=O)=O	-99.4	-99.2
CNc1cccc(C#CN=C(C)O)c1S(N)(=O)=O	CNc1cccc(C#CNC(C)=O)c1S(N)(=O)=O	-8.5	-12.7
C#CC1=C(Cl)CC(=O)C=C1	C#Cc1ccc(O)cc1Cl	-70.4	-67.3
CC#CC1COC(O)=C1C(=O)OC	CC#CC1COC(=O)C1C(=O)OC	-41.7	-44.0
CC#CC1COC(=O)C1=C(O)OC	CC#CC1COC(=O)C1C(=O)OC	-48.2	-50.6
N=C(O)CNC=C(N)O	NC(=O)CNCC(N)=O	-143.5	-142.4
N=C(O)CNCC(=N)O	NC(=O)CNCC(N)=O	-95.2	-95.1
NC(O)=CNC=C(N)O	NC(=O)CNCC(N)=O	-180.9	-178.1
NC(=O)CNC=C(N)O	NC(=O)CNCC(N)=O	-85.7	-82.7
CCC=CC=C(O)CC#N	CCCC=CC(=O)CC#N	-31.7	-31.3
CCCC=CC(O)=CC#N	CCCC=CC(=O)CC#N	-8.0	-8.4
CCC=CCC(=O)CC#N	CCCC=CC(=O)CC#N	-5.3	-4.2
CCC=CCC(O)=CC#N	CCCC=CC(=O)CC#N	-19.3	-19.0
OC(O)=NC(F)F	O=C(O)NC(F)F	-73.4	-76.3